Conformers (calculated, isolated molecules, atoms numbered as in the SMILES, hydrogens last, ±0.004 eV):

**CC(=O)O[C@@H]1[C@H]2[C@H](c3ccc([N+](=O)[O-])cc3)[C@@H]12**

conformer	shape	ΔE (eV)
1	C1-C2-O4-C5 179°; C2-O4-C5-C6 162°; C6-C7-C8-C9 147°; C10-C11-N12-O13 180°	0.000
2	C1-C2-O4-C5 -179°; C2-O4-C5-C6 -98°; C6-C7-C8-C9 -126°; C10-C11-N12-O13 0°	0.099
3	C1-C2-O4-C5 -179°; C2-O4-C5-C6 -96°; C6-C7-C8-C9 -122°; C10-C11-N12-O13 -1°	0.112
4	C1-C2-O4-C5 -180°; C2-O4-C5-C6 37°; C6-C7-C8-C9 -34°; C10-C11-N12-O13 179°	0.145

**CC(C)(C)[C@H]1[C@H]2[C@@H](c3ccc([N+](=O)[O-])cc3)[C@H]21**

conformer	shape	ΔE (eV)
1	C1-C2-C5-C6 -8°; C6-C7-C8-C9 -64°; C10-C11-N12-O13 0°	0.000
2	C1-C2-C5-C6 -174°; C6-C7-C8-C9 136°; C10-C11-N12-O13 1°	0.011

**C[C@@H]1[C@H]2[C@H](Cc3ccccc3)[C@@H]12**

conformer	shape	ΔE (eV)
1	C3-C4-C5-C6 -36°; C4-C5-C6-C7 -89°	0.000
2	C3-C4-C5-C6 -155°; C4-C5-C6-C7 -85°	0.014
3	C3-C4-C5-C6 89°; C4-C5-C6-C7 -89°	0.015

**C[C@H]1[C@H]2[C@H](c3ccc(N)cc3)[C@@H]12**

conformer	shape	ΔE (eV)
1	C3-C4-C5-C6 -35°; C7-C8-N9-H21 28°	0.000
2	C3-C4-C5-C6 -125°; C7-C8-N9-H21 27°	0.080

**CC[C@H]1[C@H]2[C@@H](C3CC3)[C@@H]12**

conformer	shape	ΔE (eV)
1	C1-C2-C3-C4 -155°; C4-C5-C6-C7 104°	0.000
2	C1-C2-C3-C4 -151°; C4-C5-C6-C7 0°	0.282